Conformers (calculated, isolated molecules, atoms numbered as in the SMILES, hydrogens last, from a machine-learned potential, ±0.4 kJ/mol):

C#C[C@H]1N[C@](NCC(N)=O)([C@H](C)CO)C[C@@](C)(CCO)[C@@]1(N)F

| conformer | shape | relative energy (kJ/mol) |
| --- | --- | --- |
| 1 | N4-C5-N6-C7 177°; C5-N6-C7-C8 -160°; N6-C7-C8-N9 -139°; C7-C8-N9-H30 -176°; N4-C5-C11-C12 -163°; hydrogen bond O20-H···O10 1.87 Å | 0.0 |
| 2 | N4-C5-N6-C7 52°; C5-N6-C7-C8 -138°; N6-C7-C8-N9 -165°; C7-C8-N9-H30 -9°; N4-C5-C11-C12 -166°; C2 on C3 equatorial; N6 on C5 equatorial; C11 on C5 axial; C17 on C16 axial; C18 on C16 equatorial; N22 on C21 equatorial; F23 on C21 axial; hydrogen bond N4-H···O14 2.05 Å; hydrogen bond N6-H···O10 2.08 Å | 1.6 |
| 3 | N4-C5-N6-C7 -59°; C5-N6-C7-C8 158°; N6-C7-C8-N9 -14°; C7-C8-N9-H30 -170°; N4-C5-C11-C12 -70° | 5.2 |
| 4 | N4-C5-N6-C7 69°; C5-N6-C7-C8 -115°; N6-C7-C8-N9 8°; C7-C8-N9-H30 -174°; N4-C5-C11-C12 -58°; hydrogen bond N6-H···O14 1.99 Å; hydrogen bond O20-H···N22 1.92 Å | 13.3 |
| 5 | N4-C5-N6-C7 -68°; C5-N6-C7-C8 148°; N6-C7-C8-N9 -22°; C7-C8-N9-H30 -176°; N4-C5-C11-C12 -57° | 13.7 |

C#C[C@H]1N[C@@](NCC(N)=O)([C@H](C)CO)C[C@](C)(CCO)[C@@]1(N)F

| conformer | shape | relative energy (kJ/mol) |
| --- | --- | --- |
| 1 | N4-C5-N6-C7 62°; C5-N6-C7-C8 101°; N6-C7-C8-N9 -165°; C7-C8-N9-H30 -173°; N4-C5-C11-C12 167°; C2 on C3 equatorial; N6 on C5 axial; C11 on C5 equatorial; C17 on C16 equatorial; C18 on C16 axial; N22 on C21 equatorial; F23 on C21 axial | 0.0 |
| 2 | N4-C5-N6-C7 51°; C5-N6-C7-C8 172°; N6-C7-C8-N9 -21°; C7-C8-N9-H30 2°; N4-C5-C11-C12 -179°; hydrogen bond N6-H···N22 2.23 Å; hydrogen bond N22-H···O20 2.29 Å | 12.7 |
| 3 | N4-C5-N6-C7 66°; C5-N6-C7-C8 100°; N6-C7-C8-N9 -166°; C7-C8-N9-H30 -2°; N4-C5-C11-C12 160°; C2 on C3 equatorial; N6 on C5 axial; C11 on C5 equatorial; C17 on C16 equatorial; C18 on C16 axial; N22 on C21 equatorial; F23 on C21 axial; hydrogen bond N6-H···O10 2.22 Å | 18.9 |
| 4 | N4-C5-N6-C7 -179°; C5-N6-C7-C8 -165°; N6-C7-C8-N9 16°; C7-C8-N9-H30 174°; N4-C5-C11-C12 47°; C2 on C3 equatorial; N6 on C5 axial; C11 on C5 equatorial; C17 on C16 equatorial; C18 on C16 axial; N22 on C21 equatorial; F23 on C21 axial | 27.1 |
| 5 | N4-C5-N6-C7 177°; C5-N6-C7-C8 158°; N6-C7-C8-N9 158°; C7-C8-N9-H30 169°; N4-C5-C11-C12 64°; hydrogen bond N6-H···N22 2.17 Å | 32.8 |

FCCc1cccc(C2CC2)c1

| conformer | shape | relative energy (kJ/mol) |
| --- | --- | --- |
| 1 | F1-C2-C3-C4 -179°; C2-C3-C4-C5 -90°; C7-C8-C9-C10 35° | 0.0 |
| 2 | F1-C2-C3-C4 66°; C2-C3-C4-C5 98°; C7-C8-C9-C10 -142° | 1.3 |
| 3 | F1-C2-C3-C4 66°; C2-C3-C4-C5 -82°; C7-C8-C9-C10 147° | 2.5 |
| 4 | F1-C2-C3-C4 180°; C2-C3-C4-C5 -90°; C7-C8-C9-C10 125° | 4.1 |
| 5 | F1-C2-C3-C4 -180°; C2-C3-C4-C5 -90°; C7-C8-C9-C10 -57° | 4.1 |

C=CCCC(=O)/N=C/Oc1ccccc1

| conformer | shape | relative energy (kJ/mol) |
| --- | --- | --- |
| 1 | C1-C2-C3-C4 -120°; C2-C3-C4-C5 58°; C3-C4-C5-O6 -130°; C4-C5-N7-C8 -137°; N7-C8-O9-C10 3° | 0.0 |
| 2 | C1-C2-C3-C4 -4°; C2-C3-C4-C5 -63°; C3-C4-C5-O6 138°; C4-C5-N7-C8 135°; N7-C8-O9-C10 -3° | 0.3 |
| 3 | C1-C2-C3-C4 115°; C2-C3-C4-C5 68°; C3-C4-C5-O6 10°; C4-C5-N7-C8 143°; N7-C8-O9-C10 -5° | 1.3 |
| 4 | C1-C2-C3-C4 -119°; C2-C3-C4-C5 -179°; C3-C4-C5-O6 -2°; C4-C5-N7-C8 -179°; N7-C8-O9-C10 0° | 4.9 |
| 5 | C1-C2-C3-C4 0°; C2-C3-C4-C5 -180°; C3-C4-C5-O6 0°; C4-C5-N7-C8 180°; N7-C8-O9-C10 0° | 5.1 |

C=CCCC(=O)/N=C\Oc1ccccc1

| conformer | shape | relative energy (kJ/mol) |
| --- | --- | --- |
| 1 | C1-C2-C3-C4 -116°; C2-C3-C4-C5 -68°; C3-C4-C5-O6 -13°; C4-C5-N7-C8 -94°; N7-C8-O9-C10 -169° | 0.0 |
| 2 | C1-C2-C3-C4 -120°; C2-C3-C4-C5 -179°; C3-C4-C5-O6 -1°; C4-C5-N7-C8 93°; N7-C8-O9-C10 170° | 1.5 |
| 3 | C1-C2-C3-C4 -116°; C2-C3-C4-C5 -177°; C3-C4-C5-O6 2°; C4-C5-N7-C8 -94°; N7-C8-O9-C10 -167° | 1.7 |
| 4 | C1-C2-C3-C4 -118°; C2-C3-C4-C5 -177°; C3-C4-C5-O6 0°; C4-C5-N7-C8 -94°; N7-C8-O9-C10 175° | 1.9 |

CC(C)[C@H]1[C@H]2NCC[C@H]2N[C@H](Oc2cncs2)S[C@H]1C(C)C

| conformer | shape | relative energy (kJ/mol) |
| --- | --- | --- |
| 1 | C1-C2-C4-C5 53°; N10-C11-O12-C13 70°; C11-O12-C13-C14 12°; S18-C19-C20-C21 -172° | 0.0 |
| 2 | C1-C2-C4-C5 157°; N10-C11-O12-C13 161°; C11-O12-C13-C14 -4°; S18-C19-C20-C21 -66° | 11.9 |
| 3 | C1-C2-C4-C5 158°; N10-C11-O12-C13 -81°; C11-O12-C13-C14 -96°; S18-C19-C20-C21 -66° | 12.1 |
| 4 | C1-C2-C4-C5 -38°; N10-C11-O12-C13 161°; C11-O12-C13-C14 0°; S18-C19-C20-C21 -73° | 13.5 |
| 5 | C1-C2-C4-C5 -39°; N10-C11-O12-C13 67°; C11-O12-C13-C14 -7°; S18-C19-C20-C21 -164° | 13.9 |